Computed conformers (isolated molecules, atoms numbered as in the SMILES, hydrogens last, ±0.1 kcal/mol)

O=C[C@@H]1CCN[C@@H]2[C@H]1CC[C@H]2C(=O)O:

| conformer | shape | energy above the lowest (kcal/mol) |
| --- | --- | --- |
| 1 | O1-C2-C3-C4 123°; C10-C11-C12-O13 14°; C11-C12-O14-H29 -177°; C2 on C3 axial; C11 on C7 equatorial; C9 on C8 axial | 0.00 |
| 2 | O1-C2-C3-C4 -123°; C10-C11-C12-O13 10°; C11-C12-O14-H29 -178°; C2 on C3 equatorial; C11 on C7 axial; C9 on C8 equatorial | 0.16 |
| 3 | O1-C2-C3-C4 -7°; C10-C11-C12-O13 100°; C11-C12-O14-H29 178°; C2 on C3 axial; C11 on C7 equatorial; C9 on C8 axial | 0.27 |
| 4 | O1-C2-C3-C4 123°; C10-C11-C12-O13 14°; C11-C12-O14-H29 -177°; C2 on C3 axial; C11 on C7 equatorial; C9 on C8 axial | 1.64 |

O=C[C@@H]1CCN[C@H]2[C@@H]1CC[C@@H]2C(=O)O:

| conformer | shape | energy above the lowest (kcal/mol) |
| --- | --- | --- |
| 1 | O1-C2-C3-C4 -1°; C10-C11-C12-O13 -23°; C11-C12-O14-H29 177°; C2 on C3 equatorial; C11 on C7 equatorial; C9 on C8 axial | 0.00 |
| 2 | O1-C2-C3-C4 2°; C10-C11-C12-O13 -102°; C11-C12-O14-H29 -178°; C2 on C3 equatorial; C11 on C7 equatorial; C9 on C8 axial | 0.34 |
| 3 | O1-C2-C3-C4 136°; C10-C11-C12-O13 -11°; C11-C12-O14-H29 178°; C2 on C3 equatorial; C11 on C7 equatorial; C9 on C8 axial | 0.97 |
| 4 | O1-C2-C3-C4 137°; C10-C11-C12-O13 -101°; C11-C12-O14-H29 -177°; C2 on C3 equatorial; C11 on C7 equatorial; C9 on C8 axial | 0.99 |
| 5 | O1-C2-C3-C4 3°; C10-C11-C12-O13 -21°; C11-C12-O14-H29 178°; C2 on C3 equatorial; C11 on C7 equatorial; C9 on C8 axial | 1.41 |

O=C[C@@H]1CCO[C@@H]2C[C@@H]3OCC[C@@H]3CC[C@@H]12:

| conformer | shape | energy above the lowest (kcal/mol) |
| --- | --- | --- |
| 1 | O1-C2-C3-C4 -107°; C2 on C3 equatorial; C8 on C7 equatorial; C15 on C16 equatorial | 0.00 |
| 2 | O1-C2-C3-C4 109°; C2 on C3 equatorial; C8 on C7 equatorial; C15 on C16 equatorial | 0.24 |
| 3 | O1-C2-C3-C4 -111°; C2 on C3 equatorial; C8 on C7 equatorial; C15 on C16 equatorial | 1.41 |
| 4 | O1-C2-C3-C4 17°; C2 on C3 equatorial; C8 on C7 equatorial; C15 on C16 equatorial | 2.82 |
| 5 | O1-C2-C3-C4 121° | 5.35 |

O=C[C@@H]1CCO[C@@H]2C[C@@H]3OCC[C@@H]3CC[C@H]12:

| conformer | shape | energy above the lowest (kcal/mol) |
| --- | --- | --- |
| 1 | O1-C2-C3-C4 -2°; C2 on C3 equatorial; C8 on C7 equatorial; C15 on C16 axial | 0.00 |
| 2 | O1-C2-C3-C4 147°; C2 on C3 equatorial; C8 on C7 equatorial; C15 on C16 axial | 0.81 |
| 3 | O1-C2-C3-C4 139°; C2 on C3 equatorial; C8 on C7 equatorial; C15 on C16 axial | 1.07 |
| 4 | O1-C2-C3-C4 -3°; C2 on C3 equatorial; C8 on C7 equatorial; C15 on C16 axial | 1.38 |
| 5 | O1-C2-C3-C4 147°; C2 on C3 equatorial; C8 on C7 equatorial; C15 on C16 axial | 2.36 |

O=C[C@@H]1CCS[C@@H]1CS[C@@H]1CNC[C@@H]2CCCS[C@H]21:

| conformer | shape | energy above the lowest (kcal/mol) |
| --- | --- | --- |
| 1 | O1-C2-C3-C4 12°; S6-C7-C8-S9 164°; C7-C8-S9-C10 -75°; C8-S9-C10-C11 -101°; S9 on C10 equatorial; C15 on C14 equatorial; S18 on C19 equatorial; C13 on C14 equatorial; C10 on C19 equatorial | 0.00 |
| 2 | O1-C2-C3-C4 178°; S6-C7-C8-S9 -69°; C7-C8-S9-C10 -137°; C8-S9-C10-C11 -67°; S9 on C10 equatorial; C15 on C14 equatorial; S18 on C19 equatorial; C13 on C14 equatorial; C10 on C19 equatorial | 0.32 |
| 3 | O1-C2-C3-C4 1°; S6-C7-C8-S9 71°; C7-C8-S9-C10 -169°; C8-S9-C10-C11 82°; S9 on C10 equatorial; C15 on C14 equatorial; S18 on C19 equatorial; C13 on C14 equatorial; C10 on C19 equatorial | 2.05 |
| 4 | O1-C2-C3-C4 -2°; S6-C7-C8-S9 63°; C7-C8-S9-C10 72°; C8-S9-C10-C11 -143°; S9 on C10 equatorial; C15 on C14 equatorial; S18 on C19 equatorial; C13 on C14 equatorial; C10 on C19 equatorial | 2.13 |
| 5 | O1-C2-C3-C4 -113°; S6-C7-C8-S9 165°; C7-C8-S9-C10 -77°; C8-S9-C10-C11 -96°; S9 on C10 equatorial; C15 on C14 equatorial; S18 on C19 equatorial; C13 on C14 equatorial; C10 on C19 equatorial | 2.29 |

O=C[C@@H]1CCc2c(O[C@@H]3CO[C@@H]4[C@@H]3O[C@@H]4F)ncnc21:

| conformer | shape | energy above the lowest (kcal/mol) |
| --- | --- | --- |
| 1 | O1-C2-C3-C4 -3°; C6-C7-O8-C9 -177°; C7-O8-C9-C10 -180° | 0.00 |
| 2 | O1-C2-C3-C4 -3°; C6-C7-O8-C9 -180°; C7-O8-C9-C10 -78° | 0.35 |
| 3 | O1-C2-C3-C4 -8°; C6-C7-O8-C9 -176°; C7-O8-C9-C10 -179° | 0.52 |
| 4 | O1-C2-C3-C4 -7°; C6-C7-O8-C9 -178°; C7-O8-C9-C10 -177° | 0.54 |
| 5 | O1-C2-C3-C4 -7°; C6-C7-O8-C9 -178°; C7-O8-C9-C10 -78° | 0.73 |